## Conformers of N#CCCN(C=O)C[SiH3] (calculated, isolated molecules, atoms numbered as in the SMILES, hydrogens last, machine-learned potential, ±0.4 kJ/mol)

conformer: shape | ΔE (kJ/mol)
1: C2-C3-C4-N5 -60°; C3-C4-N5-C6 -75°; C4-N5-C6-O7 -1°; C4-N5-C8-Si9 74° | 0.0
2: C2-C3-C4-N5 -177°; C3-C4-N5-C6 -76°; C4-N5-C6-O7 4°; C4-N5-C8-Si9 -64° | 6.1
3: C2-C3-C4-N5 60°; C3-C4-N5-C6 -115°; C4-N5-C6-O7 -177°; C4-N5-C8-Si9 -103° | 6.4
4: C2-C3-C4-N5 64°; C3-C4-N5-C6 -104°; C4-N5-C6-O7 -179°; C4-N5-C8-Si9 89° | 6.9
5: C2-C3-C4-N5 -177°; C3-C4-N5-C6 -103°; C4-N5-C6-O7 180°; C4-N5-C8-Si9 91° | 7.0